Conformers, computed (gas phase, atoms numbered as in the SMILES, hydrogens last, machine-learned potential, ±0.4 kJ/mol):

CP(C)[C@H]1CC[C@H]1c1ccc(C(F)(F)F)cc1:

conformer	shape	energy above the lowest (kJ/mol)
1	C1-P2-C4-C5 78°; C6-C7-C8-C9 -154°; C10-C11-C12-F13 -90°	0.00
2	C1-P2-C4-C5 178°; C6-C7-C8-C9 28°; C10-C11-C12-F13 125°	0.04
3	C1-P2-C4-C5 -34°; C6-C7-C8-C9 -175°; C10-C11-C12-F13 -89°	6.91
4	C1-P2-C4-C5 76°; C6-C7-C8-C9 31°; C10-C11-C12-F13 91°	8.43
5	C1-P2-C4-C5 -165°; C6-C7-C8-C9 3°; C10-C11-C12-F13 -90°	16.30

CP(C)[C@H]1CC[C@@H]1c1ccc(C(F)(F)F)cc1:

conformer	shape	energy above the lowest (kJ/mol)
1	C1-P2-C4-C5 76°; C6-C7-C8-C9 -51°; C10-C11-C12-F13 -32°	0.00
2	C1-P2-C4-C5 -171°; C6-C7-C8-C9 -56°; C10-C11-C12-F13 31°	2.62
3	C1-P2-C4-C5 -48°; C6-C7-C8-C9 38°; C10-C11-C12-F13 -30°	3.38
4	C1-P2-C4-C5 -179°; C6-C7-C8-C9 -43°; C10-C11-C12-F13 -179°	6.43
5	C1-P2-C4-C5 61°; C6-C7-C8-C9 -31°; C10-C11-C12-F13 34°	9.26

N[C@H]1CCO[C@H](O)[C@H]1NC(=O)c1cnccn1:

conformer	shape	energy above the lowest (kJ/mol)
1	H18-N1-C2-C3 -177°; O5-C6-O7-H26 62°; C6-C8-N9-C10 -138°; C8-N9-C10-O11 -3°; N9-C10-C12-C13 -179°; N1 on C2 equatorial; O7 on C6 axial; N9 on C8 axial	0.00
2	H18-N1-C2-C3 56°; O5-C6-O7-H26 66°; C6-C8-N9-C10 -70°; C8-N9-C10-O11 8°; N9-C10-C12-C13 -177°; N1 on C2 equatorial; O7 on C6 axial; N9 on C8 axial	4.60
3	H18-N1-C2-C3 -178°; O5-C6-O7-H26 58°; C6-C8-N9-C10 -168°; C8-N9-C10-O11 -10°; N9-C10-C12-C13 177°; N1 on C2 axial; O7 on C6 equatorial; N9 on C8 equatorial	10.06
4	H18-N1-C2-C3 70°; O5-C6-O7-H26 -162°; C6-C8-N9-C10 -72°; C8-N9-C10-O11 -1°; N9-C10-C12-C13 179°; hydrogen bond O7-H···O11 1.94 Å	12.25
5	H18-N1-C2-C3 -67°; O5-C6-O7-H26 55°; C6-C8-N9-C10 -171°; C8-N9-C10-O11 -9°; N9-C10-C12-C13 177°; N1 on C2 axial; O7 on C6 equatorial; N9 on C8 equatorial	17.44